**Computed electron affinities of radicals (gas phase, 298.15 K, ±1.9 kJ/mol)**

radical: anion | electron affinity (kJ/mol)
CSc1cc([O])no1: CSc1cc([O-])no1 | 265.8